**Effects of one substituent, calculated (isolated molecules, 298.15 K, ±0.6 kcal/mol)**

Bond dissociation enthalpy

substituent: molecule; product; bond dissociation enthalpy (kcal/mol)
- carbamoyl: N#CCOC(=O)c1cccc(C(N)=O)c1; N#CCOC(=O)c1cc[c]c(C(N)=O)c1 + [H]; 111.8
- mercapto: N#CCOC(=O)c1cccc(S)c1; N#CCOC(=O)c1cc[c]c(S)c1 + [H]; 113.3
- acetamido: CC(=O)Nc1cccc(C(=O)OCC#N)c1; CC(=O)Nc1[c]ccc(C(=O)OCC#N)c1 + [H]; 113.8
- hydroxy: N#CCOC(=O)c1cccc(O)c1; N#CCOC(=O)c1cc[c]c(O)c1 + [H]; 114.0
- bromo: N#CCOC(=O)c1cccc(Br)c1; N#CCOC(=O)c1cc[c]c(Br)c1 + [H]; 114.3

- tert-butyl: CC(C)(C)c1ncccc1C(=O)O; CC(C)(C)c1ncc[c]c1C(=O)O + [H]; 112.5
- methylthio: CSc1ncccc1C(=O)O; CSc1ncc[c]c1C(=O)O + [H]; 113.1
- acetamido: CC(=O)Nc1ncccc1C(=O)O; CC(=O)Nc1ncc[c]c1C(=O)O + [H]; 113.1
- carbamoyl: NC(=O)c1ncccc1C(=O)O; NC(=O)c1ncc[c]c1C(=O)O + [H]; 114.8
- hydroperoxy: O=C(O)c1cccnc1OO; O=C(O)c1[c]ccnc1OO + [H]; 115.2

Deprotonation enthalpy

substituent: molecule; product; deprotonation enthalpy (kcal/mol)
- trifluoromethyl: O=C1CC(C(F)(F)F)CN1; O=C1[CH-]C(C(F)(F)F)CN1; 364.4
- hydroxy: O=C1CC(O)CN1; O=C1[CH-]C(O)CN1; 364.7
- methoxy: COC1CNC(=O)C1; COC1[CH-]C(=O)NC1; 366.7
- dimethylamino: CN(C)C1CNC(=O)C1; CN(C)C1[CH-]C(=O)NC1; 370.8
- aminomethyl: NCC1CNC(=O)C1; NCC1[CH-]C(=O)NC1; 371.0